Reaction enthalpies from bond strengths, calculated (isolated molecules, 298.15 K, bond dissociation enthalpies in kcal/mol, ±0.5 kcal/mol)

CC(=O)NC1COC(O)C1 + S -> CC(=O)NC1COC(S)C1 + O
Broken: C-O in CC(=O)NC1COC(O)C1 100.4, S-H in S 90.9
Formed: C-S in CC(=O)NC1COC(S)C1 71.8, O-H in O 118.6
ΔH = 191.3 - 190.4 = 0.9 kcal/mol